Computed vibrations (gas phase, harmonic)

**O=C[C@H](CC(F)(F)F)Oc1ccccc1, C10H9F3O2**

Vibrational wavenumbers, cm⁻¹: 22, 27, 44, 74, 84, 155, 163, 219, 244, 264, 353, 372, 418, 425, 458, 515, 541, 555, 587, 617, 633, 677, 703, 764, 809, 832, 843, 902, 918, 933, 980, 1001, 1014, 1044, 1054, 1076, 1105, 1148, 1172, 1182, 1197, 1202, 1268, 1290, 1315, 1318, 1334, 1355, 1368, 1409, 1430, 1476, 1492, 1533, 1638, 1652, 1786, 2957, 3045, 3084, 3145, 3188, 3195, 3207, 3212, 3217
Zero-point energy: 110.4 kcal/mol
Entropy at 298.15 K (vibrations below 60 cm^-1 counted as 60): 489.0 J/(mol K)
Rotational constants (GHz): 0.997, 0.343, 0.288

**C=CC[C@H](C=O)/C=C/C1CCC1, C11H16O**

Vibrational wavenumbers, cm⁻¹: 24, 51, 60, 71, 100, 106, 127, 170, 207, 280, 292, 340, 390, 418, 465, 499, 630, 656, 694, 782, 796, 839, 865, 891, 913, 938, 939, 953, 966, 989, 999, 1020, 1023, 1042, 1048, 1104, 1138, 1152, 1196, 1206, 1222, 1252, 1257, 1258, 1267, 1272, 1284, 1297, 1317, 1323, 1332, 1367, 1397, 1414, 1461, 1482, 1486, 1491, 1517, 1694, 1709, 1777, 2924, 3021, 3041, 3055, 3055, 3062, 3071, 3095, 3116, 3118, 3120, 3127, 3136, 3141, 3153, 3235
Zero-point energy: 152.6 kcal/mol
Entropy at 298.15 K (vibrations below 60 cm^-1 counted as 60): 486.1 J/(mol K)
Rotational constants (GHz): 1.351, 0.417, 0.331

**O=CC[C@H](O)F, C3H5FO2**

Vibrational wavenumbers, cm⁻¹: 101, 120, 238, 371, 440, 541, 653, 728, 840, 881, 930, 1005, 1086, 1177, 1248, 1333, 1384, 1406, 1430, 1449, 1498, 1771, 2964, 3048, 3105, 3111, 3714
Zero-point energy: 52.3 kcal/mol
Entropy at 298.15 K (vibrations below 60 cm^-1 counted as 60): 327.1 J/(mol K)
Rotational constants (GHz): 5.425, 2.926, 2.649

**C(=C/[C@H]1C[C@@H]1c1ccco1)/C1CCC1, C13H16O**

Vibrational wavenumbers, cm⁻¹: 18, 29, 32, 73, 110, 139, 170, 192, 282, 312, 351, 378, 440, 535, 570, 610, 646, 651, 699, 746, 763, 783, 796, 812, 860, 874, 896, 913, 917, 923, 937, 948, 950, 982, 988, 994, 1032, 1039, 1063, 1088, 1101, 1108, 1114, 1129, 1173, 1203, 1204, 1218, 1228, 1246, 1254, 1256, 1260, 1271, 1282, 1294, 1314, 1353, 1398, 1433, 1469, 1482, 1492, 1499, 1517, 1554, 1647, 1708, 3054, 3056, 3067, 3073, 3114, 3118, 3124, 3133, 3144, 3146, 3159, 3193, 3241, 3257, 3268, 3291
Zero-point energy: 161.8 kcal/mol
Entropy at 298.15 K (vibrations below 60 cm^-1 counted as 60): 478.7 J/(mol K)
Rotational constants (GHz): 1.427, 0.291, 0.256

**C(=C\[C@H]1C[C@H]1c1ccco1)/C1CCC1, C13H16O**

Vibrational wavenumbers, cm⁻¹: 25, 38, 47, 80, 102, 138, 175, 204, 255, 308, 361, 376, 439, 484, 550, 610, 618, 639, 723, 748, 784, 790, 814, 834, 844, 863, 875, 899, 906, 914, 937, 950, 957, 988, 989, 1005, 1034, 1039, 1066, 1083, 1105, 1115, 1127, 1158, 1170, 1202, 1204, 1212, 1229, 1246, 1255, 1257, 1263, 1265, 1283, 1290, 1326, 1353, 1389, 1431, 1436, 1481, 1491, 1497, 1517, 1552, 1647, 1719, 3050, 3053, 3059, 3067, 3113, 3116, 3118, 3132, 3139, 3147, 3162, 3171, 3239, 3256, 3267, 3292
Zero-point energy: 161.7 kcal/mol
Entropy at 298.15 K (vibrations below 60 cm^-1 counted as 60): 479.2 J/(mol K)
Rotational constants (GHz): 1.192, 0.323, 0.279

**CC(C)c1nnc(Sc2ccc(NCc3ncco3)cc2)o1, C15H16N4O2S**

Vibrational wavenumbers, cm⁻¹: 14, 15, 20, 42, 44, 51, 70, 104, 114, 136, 158, 185, 220, 226, 248, 254, 266, 280, 316, 329, 359, 418, 436, 446, 452, 495, 523, 541, 566, 619, 644, 651, 679, 686, 689, 725, 740, 764, 771, 820, 833, 871, 873, 904, 928, 940, 954, 970, 972, 977, 978, 990, 1025, 1027, 1039, 1099, 1118, 1123, 1130, 1136, 1150, 1165, 1171, 1173, 1202, 1212, 1238, 1253, 1278, 1290, 1325, 1341, 1354, 1356, 1400, 1411, 1421, 1428, 1450, 1494, 1496, 1509, 1518, 1519, 1524, 1531, 1552, 1570, 1622, 1631, 1632, 1653, 2984, 3036, 3041, 3046, 3050, 3119, 3129, 3130, 3139, 3177, 3193, 3202, 3208, 3279, 3312, 3589
Zero-point energy: 186.6 kcal/mol
Entropy at 298.15 K (vibrations below 60 cm^-1 counted as 60): 627.5 J/(mol K)
Rotational constants (GHz): 0.662, 0.080, 0.075